## Conformers, computed (gas phase, atoms numbered as in the SMILES, hydrogens last, machine-learned potential, ±0.4 kJ/mol)

### C=C[C@H](O)CN(c1ncc([C@](Cl)(CN)C(=O)O)s1)C(C)(C)C

conformer	shape	relative energy (kJ/mol)
1	C1-C2-C3-O4 -115°; C2-C3-O4-H27 44°; C2-C3-C5-N6 -77°; C3-C5-N6-C7 71°; C5-N6-C7-N8 44°; hydrogen bond O17-H···N14 1.71 Å	0.00
2	C1-C2-C3-O4 -113°; C2-C3-O4-H27 46°; C2-C3-C5-N6 47°; C3-C5-N6-C7 -85°; C5-N6-C7-N8 163°	0.57
3	C1-C2-C3-O4 1°; C2-C3-O4-H27 167°; C2-C3-C5-N6 -66°; C3-C5-N6-C7 -79°; C5-N6-C7-N8 1°; hydrogen bond O17-H···N14 1.71 Å	1.74
4	C1-C2-C3-O4 -2°; C2-C3-O4-H27 -90°; C2-C3-C5-N6 77°; C3-C5-N6-C7 -77°; C5-N6-C7-N8 -42°	4.60
5	C1-C2-C3-O4 -113°; C2-C3-O4-H27 53°; C2-C3-C5-N6 -58°; C3-C5-N6-C7 -68°; C5-N6-C7-N8 -52°; hydrogen bond N14-H···O16 2.28 Å	8.81

### C=C[C@H](O)CN(c1ncc([C@@](Cl)(CN)C(=O)O)s1)C(C)(C)C

conformer	shape	relative energy (kJ/mol)
1	C1-C2-C3-O4 -113°; C2-C3-O4-H27 46°; C2-C3-C5-N6 49°; C3-C5-N6-C7 -85°; C5-N6-C7-N8 165°; hydrogen bond O17-H···N14 1.69 Å	0.00
2	C1-C2-C3-O4 -135°; C2-C3-O4-H27 -179°; C2-C3-C5-N6 175°; C3-C5-N6-C7 83°; C5-N6-C7-N8 -179°	11.87
3	C1-C2-C3-O4 -117°; C2-C3-O4-H27 53°; C2-C3-C5-N6 -60°; C3-C5-N6-C7 -69°; C5-N6-C7-N8 -47°; hydrogen bond N14-H···O16 2.27 Å	18.25
4	C1-C2-C3-O4 140°; C2-C3-O4-H27 169°; C2-C3-C5-N6 173°; C3-C5-N6-C7 82°; C5-N6-C7-N8 -5°	18.34
5	C1-C2-C3-O4 17°; C2-C3-O4-H27 48°; C2-C3-C5-N6 55°; C3-C5-N6-C7 -85°; C5-N6-C7-N8 163°	20.43